**Computed geometry (isolated molecules, Å, at the energy minimum)**

**CN(C)/C=C\C=N/[SiH3], C5H12N2Si**

Rotational constants (GHz): 5.452, 0.640, 0.585

20
CN(C)/C=C\C=N/[SiH3] C5H12N2Si
Si 3.682 -1.027 -0.319
H 4.972 -1.341 0.318
H 0.762 -0.006 1.631
N -1.731 0.299 -0.070
C 1.339 -0.240 0.738
H -1.148 -0.855 1.559
H -3.792 0.574 -0.224
H -1.271 0.879 1.916
H 1.317 -0.182 -1.412
N 2.558 -0.593 0.922
C -2.870 1.038 -0.572
C -0.617 0.220 -0.840
H -2.863 1.024 -1.659
H -2.736 -0.090 1.692
H -2.860 2.080 -0.239
H 3.227 -2.218 -1.075
C -1.712 0.052 1.352
C 0.679 -0.082 -0.542
H 3.899 0.072 -1.290
H -0.835 0.396 -1.887

**CN(C)/C=C\C=N\[SiH3], C5H12N2Si**

Rotational constants (GHz): 5.068, 0.613, 0.558

20
CN(C)/C=C\C=N\[SiH3] C5H12N2Si
C -0.094 -0.317 -1.410
H 0.921 1.710 2.129
C -0.063 -1.245 0.971
H -1.155 0.128 3.348
N 0.254 -0.217 1.805
H 0.967 0.277 -4.815
H -0.193 -1.350 3.493
Si -0.149 0.570 -3.896
H -0.234 -2.166 1.516
H 0.550 0.220 3.821
H 0.030 1.940 -3.346
H -0.376 1.606 0.927
N -0.192 -0.623 -2.652
H -0.333 -2.328 -0.769
H 0.013 0.727 -1.099
H 1.266 1.069 0.520
C -0.164 -0.307 3.189
C 0.522 1.112 1.312
C -0.158 -1.333 -0.384
H -1.411 0.527 -4.660

**C[Si](C)(C)[C@H]1CC[C@]2(N)OCS[C@H]12, C9H19NOSSi**

Rotational constants (GHz): 0.998, 0.452, 0.386

32
C[Si](C)(C)[C@H]1CC[C@]2(N)OCS[C@H]12 C9H19NOSSi
C 2.926 0.746 -1.340
H -0.021 2.102 -1.343
H 0.597 1.150 0.826
O -2.789 0.559 1.789
H -2.247 0.639 3.746
H 3.824 0.253 -1.716
H -3.275 -1.391 0.227
H -0.883 -1.430 0.261
C -1.842 1.564 -0.245
C -1.794 0.695 2.761
C -2.196 0.282 0.511
H -0.781 0.589 -1.844
H -2.659 1.879 -0.892
H 2.073 -2.258 -2.274
Si 1.751 -0.492 -0.579
H -1.248 1.637 2.651
C 1.209 -1.722 -1.879
C -0.826 -0.449 0.731
N -3.078 -0.531 -0.271
H 3.485 -1.911 0.470
H 2.887 -0.708 1.617
H 1.929 -2.141 1.268
C 0.248 0.436 0.069
H -1.650 2.357 0.479
H 3.239 1.494 -0.610
H 0.712 -1.231 -2.717
H 2.461 1.270 -2.177
H 0.521 -2.465 -1.473
C 2.590 -1.395 0.823
C -0.552 1.222 -0.984
H -3.960 -0.050 -0.400
S -0.653 -0.698 2.513

**C[Si](C)(C)[C@H]1CC[C@@]2(N)OCS[C@H]12, C9H19NOSSi**

Rotational constants (GHz): 1.034, 0.452, 0.380

32
C[Si](C)(C)[C@H]1CC[C@@]2(N)OCS[C@H]12 C9H19NOSSi
H -0.499 0.964 -1.148
C -1.503 0.866 1.360
C -2.194 -0.433 1.000
H -1.525 2.771 0.637
C 1.744 -2.187 -0.150
H 1.575 -1.988 -3.414
C -0.349 2.115 2.912
H -3.275 -0.327 0.928
H 2.577 -2.741 -0.586
H 3.515 -0.055 -1.896
H -0.753 3.128 2.924
H 2.366 1.271 -2.081
H 0.442 -0.654 -3.622
H -2.224 -0.585 -1.192
H -3.015 2.144 0.960
C 2.643 0.425 -1.449
H 0.246 -0.278 1.517
H 0.930 -2.893 0.017
O -1.369 1.149 2.751
Si 1.230 -0.783 -1.274
N -2.094 1.935 0.600
C -1.540 -0.786 -0.371
C -0.082 0.568 0.908
H -0.092 -2.155 -2.867
H 2.943 0.821 -0.477
S 0.839 2.010 1.472
H 2.071 -1.816 0.823
C 0.743 -1.457 -2.948
H -1.967 -1.184 1.755
H -1.302 -1.851 -0.402
H 0.168 1.906 3.843
C -0.250 0.100 -0.528